# Reaction enthalpies from bond strengths, computed (gas phase, 298.15 K, bond dissociation enthalpies in kJ/mol, ±2 kJ/mol)

ClC1CC=CCC1 + hydrogen peroxide, OO -> water, O + OC1C=CCC(Cl)C1: ΔH -267.2 kJ/mol
  broken: H-C in ClC1CC=CCC1 351.9, O-O in hydrogen peroxide, OO 209.5
  formed: H-O in water, O 496.4, C-O in OC1C=CCC(Cl)C1 332.2

CN(C)C1CCCCCCC1 + chlorine, ClCl -> CN(CCl)C1CCCCCCC1 + hydrogen chloride, Cl: ΔH -149.2 kJ/mol
  broken: C-H in CN(C)C1CCCCCCC1 382.8, Cl-Cl in chlorine, ClCl 242.0
  formed: C-Cl in CN(CCl)C1CCCCCCC1 342.9, H-Cl in hydrogen chloride, Cl 431.1

CC(C)c1cnc(CN)cn1 + hydrogen chloride, Cl -> chloromethane, CCl + CCc1cnc(CN)cn1: ΔH 37.9 kJ/mol
  broken: C-C in CC(C)c1cnc(CN)cn1 318.1, Cl-H in hydrogen chloride, Cl 431.1
  formed: C-Cl in chloromethane, CCl 349.7, C-H in CCc1cnc(CN)cn1 361.6

cyclopentanone, O=C1CCCC1 + hydrogen chloride, Cl -> O=C1CCCC1Cl + hydrogen, [H][H]: ΔH 69.3 kJ/mol
  broken: C-H in cyclopentanone, O=C1CCCC1 383.9, Cl-H in hydrogen chloride, Cl 431.1
  formed: C-Cl in O=C1CCCC1Cl 310.3, H-H in hydrogen, [H][H] 435.4